# Computed reaction thermochemistry (isolated molecules, 298.15 K, from a machine-learned potential, ±3 kJ/mol)

reaction: type | reaction enthalpy (kJ/mol)
CC(C)(C)CNC(=O)C(N)Cc1ccccc1 + water (O) = CC(C)(C)CN + NC(Cc1ccccc1)C(=O)O: hydrolysis of the C(=O)-N bond | 44.8
CC(C)(C)CNC(=O)C(N)Cc1ccccc1 + methane (C) = CC(N)C(=O)NCC(C)(C)C + toluene (Cc1ccccc1): exchange of groups with methane | 21.1
CC(O)c1ccc(Cl)cc1 + methane (C) = ethane (CC) + OCc1ccc(Cl)cc1: exchange of groups with methane | 32.6
CC(O)c1ccc(Cl)cc1 = C=Cc1ccc(Cl)cc1 + water (O): loss of water | 41.2
CC1COC(N(C)C)C1 + chlorine (ClCl) = CC1COC(N(C)C)C1Cl + hydrogen chloride (Cl): chlorination of a saturated carbon | -123.2
CC1COC(N(C)C)C1 + chlorine (ClCl) = CN(C)C1CC(C)(Cl)CO1 + hydrogen chloride (Cl): chlorination of a saturated carbon | -134.6